## Geometry and vibrations, computed (isolated molecules, Å, at the energy minimum)

### FC(F)[C@@H]1C[C@H](CSc2ccccc2)[C@@H](F)C1, C13H15F3S

Harmonic vibrations (cm^-1): 16, 21, 34, 44, 77, 113, 131, 165, 189, 208, 255, 276, 306, 338, 403, 410, 415, 432, 475, 510, 532, 623, 651, 699, 706, 715, 743, 755, 764, 810, 858, 860, 877, 906, 936, 969, 988, 991, 1002, 1009, 1017, 1045, 1053, 1076, 1092, 1100, 1104, 1122, 1134, 1150, 1173, 1182, 1195, 1227, 1237, 1250, 1294, 1305, 1312, 1320, 1336, 1343, 1354, 1365, 1384, 1406, 1412, 1426, 1467, 1473, 1489, 1500, 1513, 1622, 1632, 3053, 3059, 3073, 3080, 3083, 3097, 3109, 3115, 3118, 3138, 3181, 3186, 3194, 3201, 3210
Zero-point energy: 677 kJ/mol
Entropy at 298.15 K (vibrations below 60 cm^-1 counted as 60): 532.7 J/(mol K)
Rotational constants (GHz): 0.913, 0.206, 0.192

32
C13H15F3S
H -1.513 1.410 -0.667
H -1.429 2.490 1.385
H -0.491 0.474 -1.742
C 0.696 2.813 1.038
C -0.909 0.505 -0.736
C -0.595 -3.030 0.233
H -1.162 0.126 1.953
H 2.194 1.408 0.324
H -0.937 -2.794 1.230
H -0.902 -1.927 -2.957
H 1.360 -5.238 -1.440
H 0.628 -3.835 -3.343
C -0.475 2.212 1.835
C 0.222 0.506 0.288
C 0.291 -3.608 -2.341
F -0.701 3.826 -0.576
H 0.753 -0.444 0.226
C 0.312 4.070 0.308
H 1.173 2.025 -0.965
H 1.131 4.518 -0.255
S -2.090 -0.863 -0.557
C 1.176 1.697 0.075
F 0.738 0.328 2.584
H -0.492 2.526 2.875
C -1.003 -2.235 -0.837
C 0.699 -4.399 -1.271
F -0.154 5.002 1.182
H 1.503 3.089 1.715
C -0.282 0.716 1.706
C -0.564 -2.533 -2.128
C 0.252 -4.113 0.013
H 0.566 -4.725 0.847

### FC(F)[C@@H]1C[C@H](CSc2ccccc2)[C@H](F)C1, C13H15F3S

Harmonic vibrations (cm^-1): 15, 22, 24, 50, 79, 89, 116, 154, 204, 243, 260, 277, 322, 358, 374, 406, 409, 417, 482, 499, 543, 572, 624, 640, 705, 710, 754, 758, 762, 830, 847, 858, 891, 915, 930, 985, 989, 997, 1006, 1016, 1024, 1044, 1045, 1078, 1093, 1108, 1115, 1121, 1130, 1171, 1173, 1179, 1197, 1222, 1246, 1263, 1274, 1301, 1306, 1327, 1334, 1345, 1353, 1362, 1383, 1396, 1406, 1448, 1466, 1474, 1486, 1503, 1514, 1622, 1632, 3032, 3051, 3060, 3070, 3084, 3101, 3114, 3118, 3122, 3127, 3180, 3185, 3193, 3200, 3210
Zero-point energy: 677 kJ/mol
Entropy at 298.15 K (vibrations below 60 cm^-1 counted as 60): 535.6 J/(mol K)
Rotational constants (GHz): 0.849, 0.191, 0.182

32
C13H15F3S
C -3.029 -0.286 -2.820
H -2.287 -2.011 -1.766
H 0.575 -2.167 -0.115
C -2.614 -0.983 -1.688
F 4.176 1.340 2.115
C 2.788 0.349 0.499
F 5.052 -0.201 0.838
H 3.698 -0.589 2.244
C 1.496 0.802 1.216
H 3.130 1.094 -0.219
H -1.195 0.751 1.857
F 1.448 -1.997 1.686
H -3.060 1.450 0.630
C -2.614 -0.359 -0.442
C -3.425 1.042 -2.717
H -3.032 -0.780 -3.781
H 1.273 1.853 1.044
H 1.600 0.667 2.295
C -3.031 0.970 -0.339
H -0.500 -0.704 2.564
H -3.738 1.584 -3.597
S -2.134 -1.285 0.989
C -3.420 1.669 -1.474
H 3.209 -1.732 -0.121
H 0.050 0.233 -0.284
C 1.138 -1.423 0.443
C 2.430 -0.977 -0.206
H -3.737 2.699 -1.385
C 3.910 0.162 1.484
H 2.250 -0.805 -1.267
C 0.391 -0.126 0.693
C -0.799 -0.237 1.625

### C/C(O)=C/CF, C4H7FO

Harmonic vibrations (cm^-1): 61, 165, 203, 221, 363, 440, 554, 593, 687, 736, 851, 966, 1016, 1048, 1070, 1108, 1195, 1274, 1365, 1381, 1410, 1450, 1482, 1498, 1520, 1739, 3050, 3053, 3117, 3123, 3152, 3213, 3775
Zero-point energy: 280 kJ/mol
Entropy at 298.15 K (vibrations below 60 cm^-1 counted as 60): 340.5 J/(mol K)
Rotational constants (GHz): 7.429, 2.328, 1.882

13
C4H7FO
H -2.240 1.015 -0.971
C 0.729 0.319 0.011
O -1.143 -1.148 0.058
H -2.295 1.077 0.785
F 1.413 -1.876 -0.645
H -1.182 2.140 -0.094
H 1.837 -1.134 1.162
C -0.591 0.092 0.001
H -0.453 -1.801 -0.108
C 1.752 -0.756 0.142
H 1.076 1.338 -0.072
H 2.729 -0.419 -0.195
C -1.633 1.152 -0.076

### CC(=O)OCCC(C)C, C7H14O2

Harmonic vibrations (cm^-1): 35, 36, 56, 82, 156, 207, 227, 246, 293, 305, 381, 414, 433, 526, 608, 647, 777, 838, 930, 932, 950, 971, 982, 1026, 1040, 1073, 1101, 1172, 1181, 1205, 1264, 1288, 1291, 1342, 1378, 1399, 1404, 1410, 1424, 1429, 1478, 1481, 1489, 1494, 1501, 1511, 1515, 1529, 1799, 3022, 3026, 3027, 3043, 3066, 3067, 3076, 3097, 3103, 3110, 3113, 3121, 3141, 3181
Zero-point energy: 535 kJ/mol
Entropy at 298.15 K (vibrations below 60 cm^-1 counted as 60): 437.2 J/(mol K)
Rotational constants (GHz): 3.320, 0.722, 0.700

23
C7H14O2
C -0.905 -2.760 0.431
H -1.392 3.570 0.884
H -1.643 -3.190 -0.246
C 0.348 2.684 0.034
O 0.029 1.431 0.402
H -0.477 -2.075 -2.154
H -1.561 3.110 -0.803
H -1.368 -2.649 1.412
H 1.820 0.915 1.291
C 1.144 0.530 0.529
H 1.116 -2.237 -1.417
H 0.115 -0.750 1.886
C 0.230 -1.601 -1.474
H 1.446 -1.504 1.022
C -0.878 3.541 -0.074
C -0.391 -1.425 -0.093
H -0.592 4.542 -0.376
H 1.686 0.509 -0.415
H -1.238 -0.739 -0.181
H 0.524 -0.650 -1.916
C 0.595 -0.825 0.907
H -0.084 -3.474 0.527
O 1.477 3.047 -0.177

### CC(C)C[C@@H](CN)C(=O)NCC(C)(C)C, C12H26N2O

Harmonic vibrations (cm^-1): 28, 36, 47, 62, 70, 112, 126, 160, 187, 218, 221, 234, 251, 258, 272, 276, 283, 294, 317, 342, 348, 374, 380, 402, 421, 425, 447, 526, 582, 682, 723, 758, 787, 826, 842, 876, 900, 925, 933, 942, 953, 954, 961, 973, 981, 988, 1002, 1043, 1057, 1088, 1108, 1117, 1145, 1174, 1200, 1213, 1248, 1255, 1262, 1287, 1295, 1314, 1323, 1343, 1354, 1378, 1385, 1390, 1400, 1403, 1404, 1406, 1421, 1428, 1430, 1479, 1483, 1484, 1491, 1493, 1496, 1502, 1510, 1510, 1511, 1514, 1522, 1524, 1600, 1658, 1724, 2990, 3001, 3020, 3020, 3022, 3022, 3028, 3031, 3039, 3054, 3080, 3083, 3092, 3094, 3098, 3098, 3099, 3102, 3105, 3107, 3108, 3113, 3126, 3488, 3508, 3589
Zero-point energy: 988 kJ/mol
Entropy at 298.15 K (vibrations below 60 cm^-1 counted as 60): 573.9 J/(mol K)
Rotational constants (GHz): 0.733, 0.378, 0.321

41
C12H26N2O
H 2.582 -2.732 1.573
H 1.609 -2.864 0.284
H 2.310 0.482 -1.303
H -1.537 -1.536 -2.605
H 1.044 4.380 0.025
H -1.366 -1.575 2.111
C 0.630 -2.278 1.990
C 1.452 2.323 -0.529
H 0.178 2.538 -2.261
H 2.310 1.982 1.417
H -2.005 -0.172 -0.577
H 2.762 3.962 0.035
N 1.800 -2.299 1.101
H 3.509 1.671 -0.773
C 1.347 1.832 0.921
C -3.419 -1.497 0.304
C 1.816 3.804 -0.488
H -4.302 -1.070 -0.173
H -3.270 -1.256 -2.424
C 2.542 1.548 -1.265
H 1.635 -0.299 0.870
H 0.949 -1.855 2.942
C -2.182 -1.249 -0.549
H 1.920 4.202 -1.498
H 0.595 2.416 1.451
H -2.581 -2.819 -1.987
H -3.324 -1.040 1.287
O -1.174 0.849 1.685
C -2.404 -1.741 -1.975
H 2.638 1.904 -2.291
C 0.118 2.141 -1.246
H -3.592 -2.569 0.428
H -0.148 1.085 -1.312
N 0.968 0.443 1.046
H -0.685 2.655 -0.717
H 0.245 -3.283 2.192
H -0.107 -1.773 -0.657
C -0.524 -1.442 1.431
C -0.940 -1.924 0.035
C -0.276 0.061 1.415
H -1.123 -3.005 0.085

### C#C[C@@H]1CNC[C@@]2(N)CCC[C@@H]12, C10H16N2

Harmonic vibrations (cm^-1): 65, 85, 124, 167, 217, 270, 287, 302, 339, 370, 386, 421, 462, 508, 529, 547, 608, 642, 649, 694, 753, 812, 840, 847, 871, 901, 911, 948, 976, 1001, 1018, 1029, 1065, 1068, 1102, 1112, 1156, 1161, 1181, 1205, 1226, 1254, 1256, 1271, 1290, 1301, 1316, 1324, 1330, 1350, 1365, 1385, 1395, 1423, 1480, 1490, 1494, 1498, 1508, 1519, 1652, 2169, 2920, 2944, 3030, 3044, 3052, 3059, 3062, 3073, 3096, 3097, 3112, 3129, 3463, 3477, 3546, 3566
Zero-point energy: 656 kJ/mol
Entropy at 298.15 K (vibrations below 60 cm^-1 counted as 60): 428.9 J/(mol K)
Rotational constants (GHz): 1.330, 0.884, 0.657

28
C10H16N2
H 2.127 -1.381 -0.780
C -0.283 1.723 0.844
H 4.146 0.863 2.470
C 1.059 -0.430 0.825
C 1.385 -1.663 -0.016
H 1.169 1.099 -0.678
C -1.896 -0.012 0.145
N -1.130 1.133 -1.846
H -2.863 0.039 -0.357
C 0.400 0.669 -0.030
C 2.259 0.079 1.486
H 0.317 -0.990 -2.358
C -0.397 -1.215 -1.549
H -1.833 -0.982 0.637
H 0.305 -3.058 -1.036
C -1.684 1.144 1.145
C 3.265 0.496 2.005
H -1.293 -1.642 -2.006
H 0.349 -0.745 1.596
N 0.148 -2.164 -0.592
H 1.828 -2.433 0.614
C -0.757 0.105 -0.871
H 0.292 1.927 1.746
H -1.748 0.779 2.170
H -2.446 1.911 1.033
H -1.955 0.841 -2.356
H -0.375 2.652 0.287
H -0.390 1.256 -2.527